Calculated tautomeric equilibria (isolated molecules, 298.15 K, ±0.014 eV)

tautomer A: tautomer B | ΔH (A to B) (eV) | ΔG (A to B) (eV)
O=C1CSC(Cl)=N1: Oc1csc(Cl)n1 | 0.050 | 0.066